Reaction thermochemistry, computed (gas phase, 298.15 K, machine-learned potential, ±0.02 eV)

reaction: type | ΔH (eV)
CCCCCCCO + methane (C) ⇌ ethane (CC) + CCCCCCO: exchange of groups with methane | 0.112
CCCCCCCO + methane (C) ⇌ butane (CCCC) + 1-butanol (CCCCO): exchange of groups with methane | 0.114
CCCCCCCO + chlorine (ClCl) ⇌ CCCC(Cl)CCCO + hydrogen chloride (Cl): chlorination of a saturated carbon | -1.414
CCCCCCCO ⇌ C=CCCCCC + water (O): loss of water | 0.347
CC(=O)[N+](=O)[O-] + methane (C) ⇌ ethane (CC) + O=C[N+](=O)[O-]: exchange of groups with methane | 0.514
CC(=O)[N+](=O)[O-] + chlorine (ClCl) ⇌ O=C(CCl)[N+](=O)[O-] + hydrogen chloride (Cl): chlorination of a saturated carbon | -0.917
CC(=O)[N+](=O)[O-] + 3 hydrogen ([H][H]) ⇌ acetamide (CC(N)=O) + 2 water (O): reduction of the nitro group with hydrogen | -5.446
CC(=O)[N+](=O)[O-] + water (O) ⇌ acetic acid (CC(=O)O) + O=[NH+][O-]: hydrolysis of the C(=O)-N bond | -0.424